Enthalpies of homolysis of Cc1cnccc1Br (computed, gas phase, 298.15 K, ±0.5 kcal/mol):

bond	radicals formed	enthalpy of homolysis (kcal/mol)
C-C	methyl radical, [CH3] + Brc1[c]cncc1	106.3
C-Br	Cc1[c]ccnc1 + bromine atom, [Br]	81.9
C-H	[CH2]c1cnccc1Br + hydrogen atom, [H]	90.6
C-H	Cc1[c]nccc1Br + hydrogen atom, [H]	107.1
C-H	Cc1cn[c]cc1Br + hydrogen atom, [H]	107.7
C-H	Cc1cnc[c]c1Br + hydrogen atom, [H]	114.2